Reaction enthalpies from bond strengths (calculated, isolated molecules, 298.15 K, bond dissociation enthalpies in kJ/mol, machine-learned potential, ±2 kJ/mol)

C#CCc1cc[nH]c(=O)c1 + hydrogen, [H][H] → 2-pyridone, O=c1cccc[nH]1 + propyne, C#CC; broken C-C in C#CCc1cc[nH]c(=O)c1 378, H-H in hydrogen, [H][H] 435; formed C-H in 2-pyridone, O=c1cccc[nH]1 465, C-H in propyne, C#CC 383; ΔH 813 - 848 = -35 kJ/mol

C=CCc1cc[nH]c(=O)c1 + hydrogen, [H][H] → Cc1cc[nH]c(=O)c1 + ethylene, C=C; broken C-C in C=CCc1cc[nH]c(=O)c1 372, H-H in hydrogen, [H][H] 435; formed C-H in Cc1cc[nH]c(=O)c1 379, C-H in ethylene, C=C 462; ΔH 807 - 841 = -34 kJ/mol

CC(=O)Oc1cc[nH]c(=O)c1 + hydrogen fluoride, F → O=c1cc(F)cc[nH]1 + acetic acid, CC(=O)O; broken C-O in CC(=O)Oc1cc[nH]c(=O)c1 410, F-H in hydrogen fluoride, F 570; formed C-F in O=c1cc(F)cc[nH]1 525, O-H in acetic acid, CC(=O)O 457; ΔH 980 - 982 = -2 kJ/mol